Computed bond strengths of O=C(CS)NCCCO (isolated molecules, 298.15 K, ±2 kJ/mol):

bond	radicals formed	bond dissociation enthalpy (kJ/mol)
C-C	O=[C]NCCCO + [CH2]S	349.9
C-S	[CH2]C(=O)NCCCO + [SH] (sulfanyl radical)	300.0
C-N	O=[C]CS + [NH]CCCO	421.3
C-N	[NH]C(=O)CS + [CH2]CCO	429.1
C-C	[CH2]NC(=O)CS + [CH2]CO	367.6
C-C	[CH2]CNC(=O)CS + [CH2]O	383.7
C-O	[CH2]CCNC(=O)CS + [OH] (hydroxyl radical)	412.2
C-H	O=C([CH]S)NCCCO + [H] (hydrogen atom)	381.5
S-H	O=C(C[S])NCCCO + [H] (hydrogen atom)	363.9
N-H	O=C(CS)[N]CCCO + [H] (hydrogen atom)	459.4
C-H	O=C(CS)N[CH]CCO + [H] (hydrogen atom)	405.8
C-H	O=C(CS)NC[CH]CO + [H] (hydrogen atom)	424.0
C-H	O=C(CS)NCC[CH]O + [H] (hydrogen atom)	399.0
O-H	[O]CCCNC(=O)CS + [H] (hydrogen atom)	459.0